Computed positions (Å) and forces (kJ/mol/Å, ±0.9), a distorted molecule. Atoms in the order of the SMILES, hydrogens last

**COC(=O)CC(=O)/N=C/C(F)F**

Energy above the relaxed shape: 108.5 kJ/mol

atom x y z Fx Fy Fz
C1 1.878 -2.689 -0.555 98.9 91.1 -126.4
O2 1.557 -1.859 0.601 -14.3 -54.7 -136.2
C3 0.367 -1.194 0.451 473.8 -90.9 317.4
O4 -0.323 -1.294 -0.459 -319.4 -24.4 -390.0
C5 0.187 -0.402 1.664 -356.7 -158.3 88.1
C6 -1.001 0.465 1.424 -458.8 188.3 373.1
O7 -2.141 0.416 2.060 486.5 -41.1 -280.9
N8 -0.715 1.617 0.654 0.5 -117.8 58.3
C9 -1.231 1.629 -0.491 99.3 182.7 -105.4
C10 -0.855 2.813 -1.353 -244.5 28.7 -96.1
F11 -0.224 2.427 -2.479 -0.6 -6.4 28.9
F12 -2.073 3.437 -1.784 157.6 -82.9 58.9
H13 1.080 -3.386 -0.793 5.9 -30.2 49.1
H14 1.950 -2.070 -1.533 10.1 -60.0 174.8
H15 2.876 -3.171 -0.350 -129.2 46.3 -10.3
H16 1.024 0.088 1.983 204.2 145.2 45.0
H17 -0.090 -1.115 2.470 13.5 35.9 -42.8
H18 -1.833 0.880 -0.927 -69.5 -87.9 -33.9
H19 -0.296 3.557 -0.831 42.9 36.4 28.5